## Computed electron affinities of radicals (isolated molecules, 298.15 K, machine-learned potential, ±1.8 kJ/mol)

radical,anion,electron affinity (kJ/mol)
CC1CC[N]C1,CC1CC[N-]C1,62.2